## Geometry, calculated (gas phase, Å, at the energy minimum)

28
C10H13NO4
H -1.68 0.14 0.93
H 1.06 3.95 0.67
C 0.10 2.29 -0.39
H 1.81 3.68 -0.91
H -1.43 -3.09 -3.19
H -0.90 2.71 -0.30
O -0.22 -2.63 -0.97
N 0.12 -1.86 2.10
H -1.65 -1.33 -3.37
H 0.15 1.62 1.68
C 1.31 3.20 -0.07
O 2.18 -0.86 2.05
O -1.60 -0.88 -0.78
C 0.42 -0.15 0.51
C -1.11 -1.97 -1.42
H 0.34 -2.56 2.79
H -2.88 -2.28 -2.55
C 1.06 -0.96 1.62
C -1.03 -0.62 0.50
H 0.91 -0.45 -0.42
H 0.20 1.83 -1.37
O -2.01 -2.59 1.58
C -1.08 -1.84 1.42
H 2.59 1.42 -0.15
H 2.58 2.11 1.48
C -1.81 -2.19 -2.72
C 0.59 1.34 0.72
C 1.99 1.97 0.58

Structure: CC(=O)O[C@H]1C(=O)NC(=O)[C@@H]1C1CCC1

43
C16H22N2O3
C -0.18 1.04 0.37
C 3.19 -0.89 -1.39
C 0.99 0.38 -0.29
O 0.65 -3.73 0.48
H 0.57 2.83 -1.32
C -2.50 0.75 1.09
H -4.55 2.39 1.95
H 3.53 3.28 -0.65
C 2.46 3.51 -0.58
C 2.33 -1.60 -0.57
H 2.29 -5.79 -0.77
H 1.84 2.74 -2.51
C -3.39 1.70 0.28
H 3.55 -3.25 -0.61
C 2.95 0.45 -1.65
H -2.19 1.27 1.99
O -0.13 2.17 0.84
H -5.17 0.24 2.64
H 2.32 4.55 -0.88
H -1.31 -0.61 -0.03
C 2.43 -5.30 0.20
H -5.54 2.06 0.54
H 2.16 3.41 0.45
C -4.67 1.71 1.10
H -5.58 -0.27 1.02
C 1.22 -0.96 -0.01
H -3.57 1.25 -0.70
C 1.80 -3.93 0.15
C 1.62 2.58 -1.45
C 1.84 1.13 -1.12
N 2.64 -2.95 -0.31
H 3.50 -5.26 0.42
H 0.57 -1.51 0.65
H 1.92 -5.89 0.96
H -3.46 -1.11 0.61
H -3.12 -0.94 2.33
H 4.06 -1.35 -1.83
N -1.31 0.29 0.42
H 3.60 1.99 -2.56
C -4.83 0.26 1.61
H -2.93 2.68 0.14
C -3.45 -0.40 1.44
O 3.85 1.07 -2.47

Structure: CCc1c(O)cc(NC(C)=O)cc1C(=O)NC1CCCC1

23
C9H11NOS
C 0.01 0.67 2.26
O 2.02 -0.45 -2.17
H -3.13 -2.00 -1.34
H 2.91 0.60 -0.70
C -1.14 -1.34 -0.63
C 0.35 -0.64 2.82
C 0.95 1.06 1.12
N 0.65 -1.68 3.23
C -2.43 -1.19 -1.22
C -2.67 0.09 -1.61
H 1.29 -0.92 0.35
C 1.91 0.49 -1.12
H -0.75 -2.27 -0.25
H -3.56 0.49 -2.08
C -0.43 -0.17 -0.58
S -1.35 1.12 -1.27
H 0.05 1.41 3.06
H 1.14 -0.62 -2.50
C 0.95 0.05 -0.03
H 0.64 2.04 0.75
H 1.97 1.16 1.50
H -1.02 0.62 1.90
H 1.61 1.47 -1.51

Structure: N#CCC[C@H](CO)c1cccs1

31
C9H12F4N4O2
H -0.11 -1.89 2.66
N -1.05 2.96 -0.99
C 0.44 -0.89 -1.57
C 1.60 -0.23 -3.55
C -0.33 -0.82 2.66
H -0.43 -0.53 3.71
C -0.43 0.92 -0.31
H 0.39 1.93 -2.01
F -1.72 1.59 2.86
H -2.46 -1.04 2.64
C -1.39 1.43 0.53
C -2.05 0.84 1.72
F 1.34 -1.45 -4.07
H -0.42 -0.69 -2.21
N -1.74 2.67 0.08
H 1.55 -1.55 0.69
H -3.13 0.95 1.60
N -0.24 1.91 -1.22
C -1.69 -0.62 1.99
F 0.66 0.59 -4.05
H -1.74 -1.15 1.04
C 0.86 -0.07 2.08
O 0.72 -2.22 -1.41
H 2.19 0.07 0.40
H 0.86 -2.61 -2.27
H 0.67 1.01 2.11
O 1.61 -0.23 -2.22
H 1.72 -0.23 2.74
F 2.77 0.17 -4.01
C 1.30 -0.49 0.70
N 0.24 -0.30 -0.31

Structure: O[C@H](OC(F)(F)F)N1CCCC[C@@H](F)c2nn[nH]c21